Geometry (computed, isolated molecules, Å, at the energy minimum)

COCC=C=CNC(C)=O, C7H11NO2

Rotational constants (GHz): 4.211, 0.409, 0.387

21
COCC=C=CNC(C)=O C7H11NO2
C 0.032 -0.743 3.850
O 1.173 -1.406 3.346
C 1.492 -0.996 2.034
C 0.487 -1.489 1.024
C -0.158 -0.703 0.199
C -0.794 0.108 -0.610
N -0.329 0.457 -1.885
C -1.027 1.313 -2.695
C -0.393 1.591 -4.034
O -2.074 1.823 -2.349
H 0.179 0.341 3.846
H -0.861 -0.978 3.267
H -0.105 -1.084 4.872
H 2.471 -1.426 1.822
H 1.567 0.095 1.975
H 0.304 -2.559 1.014
H -1.739 0.565 -0.356
H 0.527 0.051 -2.216
H -1.159 1.511 -4.800
H 0.428 0.916 -4.267
H -0.022 2.614 -4.036

COCC=C=CS, C5H8OS

Rotational constants (GHz): 4.340, 0.938, 0.803

15
COCC=C=CS C5H8OS
C 1.257 -1.623 0.420
O -0.074 -2.085 0.341
C -1.015 -1.049 0.535
C -1.070 -0.101 -0.635
C -0.812 1.178 -0.532
C -0.525 2.444 -0.393
S 1.082 3.158 -0.567
H 1.483 -0.908 -0.375
H 1.448 -1.145 1.385
H 1.901 -2.490 0.314
H -0.791 -0.491 1.450
H -1.977 -1.546 0.654
H -1.332 -0.528 -1.597
H -1.289 3.172 -0.156
H 1.716 2.014 -0.844

COCC=C=CS(C)(=O)=O, C6H10O3S

Rotational constants (GHz): 2.363, 0.586, 0.536

20
COCC=C=CS(C)(=O)=O C6H10O3S
C 1.333 0.959 2.312
O 0.081 0.941 2.980
C -0.774 -0.057 2.481
C -1.348 0.330 1.139
C -1.150 -0.365 0.054
C -0.879 -1.066 -1.015
S 0.605 -0.739 -1.910
C 0.031 0.064 -3.374
O 1.153 -2.007 -2.291
O 1.389 0.202 -1.169
H 1.220 1.119 1.239
H 1.863 0.016 2.470
H 1.905 1.772 2.747
H -0.254 -1.017 2.397
H -1.582 -0.157 3.204
H -1.926 1.245 1.091
H -1.480 -1.889 -1.377
H -0.646 -0.603 -3.901
H 0.916 0.256 -3.976
H -0.457 0.994 -3.099

COCC=C=C[S@](C)=O, C6H10O2S

Rotational constants (GHz): 2.743, 0.624, 0.565

19
COCC=C=C[S@](C)=O C6H10O2S
C 1.484 -0.051 -2.360
O 1.750 -1.418 -2.108
C 0.722 -2.034 -1.366
C 0.734 -1.590 0.076
C -0.226 -0.878 0.604
C -1.166 -0.100 1.069
S -1.015 1.665 0.838
C -1.097 2.078 2.586
O -2.283 2.143 0.247
H 0.544 0.066 -2.907
H 2.304 0.323 -2.965
H 1.424 0.526 -1.435
H 0.911 -3.104 -1.423
H -0.256 -1.823 -1.809
H 1.599 -1.855 0.673
H -2.077 -0.452 1.539
H -1.079 3.162 2.654
H -0.240 1.648 3.099
H -2.032 1.693 2.989

COCC=C=Cc1ccncc1, C10H11NO

Rotational constants (GHz): 2.028, 0.440, 0.380

23
COCC=C=Cc1ccncc1 C10H11NO
C 1.672 2.549 -0.624
O 0.969 3.455 0.199
C -0.351 3.031 0.460
C -0.401 1.870 1.422
C -0.945 0.721 1.123
C -1.498 -0.419 0.774
C -0.767 -1.532 0.154
C -1.458 -2.633 -0.346
C -0.747 -3.669 -0.940
N 0.582 -3.686 -1.063
C 1.239 -2.628 -0.573
C 0.624 -1.545 0.035
H 2.652 2.978 -0.803
H 1.156 2.410 -1.579
H 1.787 1.574 -0.145
H -0.862 2.761 -0.469
H -0.855 3.890 0.901
H 0.038 2.024 2.401
H -2.560 -0.559 0.942
H -2.536 -2.684 -0.280
H -1.271 -4.529 -1.336
H 2.316 -2.654 -0.672
H 1.216 -0.726 0.420

COc1ccc(C=C=CBr)cc1, C10H9BrO

Rotational constants (GHz): 2.382, 0.199, 0.189

21
COc1ccc(C=C=CBr)cc1 C10H9BrO
C 2.109 -3.105 -1.366
O 0.861 -2.477 -1.588
C 0.572 -1.396 -0.821
C -0.671 -0.798 -1.061
C -1.062 0.306 -0.333
C -0.228 0.847 0.656
C -0.615 2.021 1.442
C -1.754 2.666 1.327
C -2.876 3.304 1.183
Br -3.060 4.740 -0.053
C 1.004 0.243 0.882
C 1.414 -0.873 0.154
H 2.185 -3.480 -0.344
H 2.935 -2.419 -1.563
H 2.155 -3.935 -2.062
H -1.307 -1.220 -1.825
H -2.023 0.765 -0.527
H 0.102 2.377 2.175
H -3.783 3.096 1.728
H 1.663 0.648 1.639
H 2.378 -1.313 0.357